Calculated geometry (isolated molecules, Å, at the energy minimum)

**CC(=O)CC[C@H](O)[C@H](O)NC(C)=O, C8H15NO4**

28
C8H15NO4
H -2.045 -0.716 -0.182
C 0.758 -0.887 -0.944
C 3.590 0.303 -3.150
H 3.619 0.016 -4.198
H -2.514 1.040 4.146
O 2.743 -1.852 -2.550
H -3.349 2.393 3.331
H 1.893 -2.399 -0.833
N 1.763 -0.066 -1.591
C -1.732 -0.333 1.924
C -1.241 -0.781 0.553
O 1.343 -1.916 -0.199
H -0.900 -0.317 2.636
H 0.095 -1.300 -1.713
O -0.383 1.152 -0.703
H 0.640 0.229 0.844
C -0.036 -0.017 0.015
H -2.438 -1.060 2.333
H 3.294 1.345 -3.062
C 2.662 -0.633 -2.422
H -4.036 0.757 3.319
H 1.594 0.926 -1.612
C -3.112 1.335 3.285
H 4.592 0.182 -2.742
H -1.108 1.576 -0.221
H -0.952 -1.829 0.637
O -2.351 1.829 1.094
C -2.389 1.022 2.004

Rotational constants (GHz): 2.211, 0.313, 0.284

**CC(=O)CC[C@H](O)[C@@H](O)NC(C)=O, C8H15NO4**

28
C8H15NO4
H 1.713 0.301 4.099
C 0.464 -0.127 -0.460
O 0.295 -1.099 0.537
H 0.513 -0.782 3.364
H -0.658 -1.273 0.555
H -1.713 2.451 0.309
C -0.798 1.883 0.470
O -1.194 -1.450 -2.440
H -2.009 -0.631 -1.081
H 0.615 -3.166 -3.576
C 0.721 0.246 3.662
O 1.645 1.534 1.888
C -0.743 1.429 1.923
C 0.023 -1.395 -2.578
O -1.954 -0.038 -0.311
N 0.843 -0.720 -1.739
H -0.842 1.188 -1.550
H 1.829 -0.833 -1.891
H 0.157 -1.846 -4.644
C 0.695 -2.091 -3.733
H -0.035 0.541 4.389
C 0.648 1.104 2.429
H 0.046 2.543 0.268
H -1.106 2.231 2.573
H 1.743 -1.825 -3.844
H 1.310 0.491 -0.170
C -0.802 0.752 -0.548
H -1.405 0.581 2.098

Rotational constants (GHz): 1.597, 0.443, 0.404

**O/N=C/Oc1ncccn1, C5H5N3O2**

15
C5H5N3O2
H -1.269 -1.666 0.175
N 0.026 -3.280 -0.121
O 0.668 -1.177 -0.479
H -1.603 2.173 1.138
N 1.442 0.898 -0.751
H -0.734 -4.945 0.200
O -1.087 -4.054 0.246
H 0.117 3.808 0.291
C -0.725 1.846 0.597
C 0.470 0.142 -0.253
C 1.301 2.204 -0.546
C 0.217 2.746 0.134
H 2.086 2.834 -0.943
C -0.300 -2.055 -0.100
N -0.608 0.528 0.411

Rotational constants (GHz): 4.931, 0.672, 0.593

**O/N=C\Oc1ncccn1, C5H5N3O2**

15
C5H5N3O2
N -0.229 1.096 0.152
H 2.623 -2.851 2.777
H 1.073 0.588 1.950
H -1.695 -0.568 -2.928
N 1.953 -1.147 2.520
H -2.156 1.871 -2.490
C -1.550 1.281 -1.823
C 1.242 -0.452 1.731
O 2.071 -2.470 2.091
C -0.065 -0.173 -0.186
H -1.124 2.858 -0.415
C -0.982 1.819 -0.683
C -1.293 -0.065 -2.059
O 0.682 -0.978 0.609
N -0.550 -0.809 -1.246

Rotational constants (GHz): 4.693, 0.733, 0.634

**CC(=O)O[C@H]1CCN(C=O)C1, C7H11NO3**

22
C7H11NO3
H -1.323 -1.139 -0.579
H -1.235 2.588 1.184
H -2.560 0.531 -1.776
N -1.491 0.910 -0.071
C -0.012 0.851 1.743
O -2.055 2.494 -1.593
O 1.095 -0.449 0.101
H 0.096 2.267 0.076
H 0.118 -1.353 1.686
H -0.643 0.766 2.628
C -2.065 1.338 -1.214
C -1.329 -0.492 0.294
C 0.000 -0.492 1.033
O 0.796 -2.644 -0.282
C 2.540 -1.459 -1.449
C 1.392 -1.621 -0.500
H 2.750 -2.410 -1.926
H 0.982 1.160 2.053
H 3.416 -1.110 -0.907
C -0.645 1.799 0.723
H 2.293 -0.708 -2.196
H -2.118 -0.826 0.972

Rotational constants (GHz): 1.886, 0.696, 0.631

**CN(C)COc1cccc(C(C)(C)C)c1, C13H21NO**

36
C13H21NO
H 2.583 -3.045 -1.987
H -3.299 1.310 -2.030
H 4.061 -1.071 -1.513
H 4.100 -3.045 -0.072
H 1.856 -1.953 2.455
H -2.145 4.248 -0.080
C 3.266 -0.628 -0.911
C 1.795 -2.594 -1.382
H -3.203 1.010 1.051
C 3.327 -2.617 0.567
C 2.413 -1.731 -0.276
N -3.341 2.554 -0.300
C -0.658 0.342 0.634
C -2.599 3.662 -0.878
H 1.159 -2.005 -2.041
H 2.778 -3.440 1.024
H -4.696 2.391 -1.871
H -1.809 3.332 -1.562
H 0.039 -0.887 3.697
H 3.821 -2.050 1.356
H -1.578 0.578 2.580
C 0.377 -0.264 -0.074
H 3.723 -0.004 -0.142
C -0.788 0.122 2.005
H -3.288 4.303 -1.426
C 0.133 -0.710 2.634
H 1.190 -3.393 -0.954
C -2.570 1.776 0.597
C 1.164 -1.314 1.928
C 1.300 -1.097 0.553
H -4.572 0.959 -0.845
H -2.152 2.421 1.373
C -4.003 1.757 -1.321
H 0.436 -0.062 -1.135
H 2.670 0.016 -1.557
O -1.490 1.129 -0.097

Rotational constants (GHz): 1.217, 0.272, 0.245